Computed geometry and vibrations (gas phase, Å, at the energy minimum):

NC(=O)CC(=O)OC(=O)CC(F)F, C6H7F2NO4

Harmonic vibrations (cm^-1): 20, 30, 58, 74, 94, 121, 137, 208, 236, 245, 279, 366, 369, 436, 479, 512, 544, 550, 578, 585, 669, 717, 764, 845, 905, 907, 956, 998, 1079, 1095, 1101, 1144, 1166, 1193, 1247, 1258, 1296, 1352, 1403, 1413, 1445, 1460, 1466, 1633, 1764, 1829, 1844, 3084, 3090, 3127, 3144, 3155, 3609, 3752
Zero-point energy: 370 kJ/mol
Entropy at 298.15 K (vibrations below 60 cm^-1 counted as 60): 485.4 J/(mol K)
Rotational constants (GHz): 1.396, 0.432, 0.368

20
C6H7F2NO4
H 2.351 0.425 -1.619
H -1.810 -1.155 0.263
O 0.525 -3.087 0.715
C 0.372 -0.186 -1.100
C 0.957 1.789 -2.486
C 1.392 0.876 -1.373
F 1.817 2.838 -2.561
C 0.138 -1.987 0.471
H -1.545 -2.161 1.702
H -1.930 -0.807 3.441
O 0.920 -1.173 -0.320
F 1.022 1.134 -3.673
H -0.053 2.175 -2.368
H -1.314 0.805 3.584
C -0.853 -0.100 1.826
C -1.115 -1.392 1.067
O -0.747 -0.219 -1.520
O -0.194 0.811 1.361
H 1.505 1.445 -0.451
N -1.440 -0.031 3.042

NC(=O)CC(=O)OC(=O)CC1CCC1, C9H13NO4

Harmonic vibrations (cm^-1): 18, 24, 34, 57, 70, 77, 127, 139, 187, 245, 284, 326, 369, 383, 424, 449, 508, 525, 566, 607, 632, 665, 708, 758, 778, 795, 842, 884, 909, 918, 939, 964, 967, 975, 988, 1052, 1074, 1130, 1134, 1156, 1195, 1207, 1228, 1230, 1261, 1261, 1274, 1281, 1301, 1346, 1376, 1386, 1420, 1450, 1452, 1485, 1492, 1520, 1624, 1769, 1779, 1878, 3036, 3053, 3056, 3060, 3072, 3072, 3089, 3116, 3127, 3139, 3157, 3567, 3716
Zero-point energy: 575 kJ/mol
Entropy at 298.15 K (vibrations below 60 cm^-1 counted as 60): 511.6 J/(mol K)
Rotational constants (GHz): 1.502, 0.284, 0.265

27
C9H13NO4
H -0.891 2.225 0.144
C 0.415 -3.191 1.560
C -0.051 2.775 -0.284
C 1.548 0.016 0.182
C -0.496 3.626 -1.493
H -2.842 -3.641 2.257
C -0.160 2.424 -2.403
O 1.455 -1.378 0.489
H -1.872 -2.189 2.262
C -0.920 -3.913 1.705
O -0.458 -0.929 1.562
H 1.192 -0.152 -1.874
C 0.381 -1.727 1.220
N -1.948 -3.190 2.201
C 0.736 1.881 -1.268
O -0.993 -5.095 1.434
H -0.256 0.001 -0.898
O 2.267 0.699 0.830
H 1.753 2.258 -1.376
C 0.756 0.390 -1.030
H -1.033 1.785 -2.544
H -1.516 4.002 -1.505
H 0.934 -3.273 2.518
H 1.006 -3.732 0.829
H 0.504 3.256 0.516
H 0.300 2.617 -3.369
H 0.191 4.453 -1.666

NCC(=O)OC(=O)CC(F)(F)F, C5H6F3NO3

Harmonic vibrations (cm^-1): 25, 48, 71, 99, 109, 137, 224, 236, 274, 318, 336, 349, 467, 520, 526, 540, 574, 657, 668, 749, 793, 851, 879, 930, 949, 979, 1086, 1122, 1151, 1180, 1210, 1230, 1308, 1318, 1345, 1402, 1427, 1457, 1480, 1669, 1837, 1860, 3069, 3093, 3130, 3148, 3537, 3625
Zero-point energy: 323 kJ/mol
Entropy at 298.15 K (vibrations below 60 cm^-1 counted as 60): 458.2 J/(mol K)
Rotational constants (GHz): 2.044, 0.490, 0.458

18
C5H6F3NO3
O 0.690 -0.515 -1.260
O -0.358 3.086 -1.313
H 1.992 1.514 -0.607
C -0.797 -2.626 -0.038
C -1.281 -1.200 -0.040
F -1.688 -3.400 0.598
H 1.574 2.965 0.298
O -0.885 1.008 -0.709
F -0.655 -3.114 -1.269
H -2.252 -1.161 -0.530
C -0.341 -0.246 -0.722
H 0.823 1.618 2.037
H 1.917 0.574 1.427
N 1.073 1.084 1.218
F 0.367 -2.761 0.597
C 1.255 1.950 0.063
C -0.024 2.098 -0.741
H -1.411 -0.874 0.990

NCC(=O)OC(=O)CO, C4H7NO4

Harmonic vibrations (cm^-1): 40, 52, 81, 110, 148, 220, 261, 278, 313, 352, 443, 529, 556, 669, 733, 855, 895, 924, 930, 1042, 1108, 1126, 1162, 1193, 1202, 1262, 1317, 1391, 1395, 1464, 1468, 1498, 1681, 1809, 1884, 3029, 3059, 3078, 3104, 3518, 3597, 3770
Zero-point energy: 320 kJ/mol
Entropy at 298.15 K (vibrations below 60 cm^-1 counted as 60): 417.4 J/(mol K)
Rotational constants (GHz): 5.360, 0.735, 0.686

16
C4H7NO4
O 3.564 -1.372 -0.023
N -3.207 1.095 0.149
O -0.759 0.615 1.559
O 1.124 -1.456 1.127
H -3.013 2.010 0.534
C 2.580 -0.512 -0.515
H 2.420 -0.679 -1.582
H 3.191 -1.811 0.750
H -1.744 1.200 -1.338
O 0.275 0.020 -0.377
H -2.247 -0.415 -0.925
C -0.823 0.407 0.391
C 1.274 -0.717 0.202
H 2.862 0.538 -0.385
H -3.464 0.510 0.932
C -2.033 0.567 -0.499